**Calculated bonds broken and formed (gas phase, 298.15 K, bond dissociation enthalpies in kJ/mol, ±2 kJ/mol)**

CN1CCC(C(F)(F)F)CC1 + [H][H] → FC(F)F + CN1CCCCC1: ΔH -3 kJ/mol
  broken: C-C in CN1CCC(C(F)(F)F)CC1 423, H-H in [H][H] 435
  formed: C-H in FC(F)F 446, C-H in CN1CCCCC1 415

CN1CCC(CN)CC1 + F → NF + CC1CCN(C)CC1: ΔH 210 kJ/mol
  broken: N-C in CN1CCC(CN)CC1 359, F-H in F 570
  formed: N-F in NF 292, C-H in CC1CCN(C)CC1 427

CN1CCC(CO)CC1 + C → CC1CCN(C)CC1 + CO: ΔH 22 kJ/mol
  broken: C-C in CN1CCC(CO)CC1 361, C-H in C 438
  formed: C-C in CC1CCN(C)CC1 375, C-H in CO 402

CN1CCC(Cc2ccccc2)CC1 + F → FCc1ccccc1 + CN1CCCCC1: ΔH 66 kJ/mol
  broken: C-C in CN1CCC(Cc2ccccc2)CC1 325, F-H in F 570
  formed: C-F in FCc1ccccc1 414, C-H in CN1CCCCC1 415